**Vibrations, calculated (isolated molecules, harmonic)**

**CO[C@H]1[C@H](CN)CC[C@](O)(C(N)=O)[C@H]1CO, C10H20N2O4**

Harmonic vibrations (cm^-1): 44, 57, 61, 78, 89, 103, 146, 159, 182, 195, 215, 243, 251, 268, 303, 306, 319, 322, 356, 373, 388, 421, 468, 485, 510, 542, 566, 606, 639, 646, 706, 760, 771, 798, 850, 873, 930, 936, 964, 968, 1016, 1032, 1043, 1070, 1088, 1096, 1106, 1111, 1120, 1136, 1152, 1159, 1187, 1204, 1216, 1218, 1241, 1285, 1298, 1308, 1337, 1352, 1356, 1364, 1380, 1391, 1405, 1406, 1408, 1426, 1438, 1466, 1484, 1490, 1502, 1506, 1509, 1519, 1522, 1603, 1664, 1753, 3000, 3015, 3024, 3042, 3043, 3048, 3054, 3061, 3066, 3081, 3085, 3101, 3135, 3142, 3508, 3590, 3602, 3708, 3746, 3838
Zero-point energy: 197.5 kcal/mol
Entropy at 298.15 K (vibrations below 60 cm^-1 counted as 60): 556.1 J/(mol K)
Rotational constants (GHz): 0.626, 0.447, 0.369

**CO[C@H]1[C@H](CN)CC[C@](O)(C(N)=O)[C@@H]1CO, C10H20N2O4**

Harmonic vibrations (cm^-1): 48, 60, 68, 92, 104, 125, 164, 172, 191, 206, 234, 240, 262, 284, 287, 303, 308, 325, 331, 352, 382, 394, 449, 465, 509, 543, 568, 589, 610, 645, 701, 722, 778, 834, 853, 865, 911, 964, 984, 1016, 1021, 1038, 1066, 1081, 1095, 1098, 1118, 1131, 1138, 1152, 1158, 1171, 1186, 1200, 1220, 1224, 1255, 1266, 1287, 1293, 1312, 1335, 1356, 1363, 1374, 1388, 1400, 1410, 1411, 1432, 1433, 1458, 1482, 1494, 1499, 1500, 1513, 1522, 1539, 1591, 1664, 1742, 2961, 2998, 3025, 3030, 3037, 3039, 3040, 3055, 3056, 3086, 3091, 3094, 3096, 3129, 3512, 3594, 3599, 3703, 3746, 3864
Zero-point energy: 197.4 kcal/mol
Entropy at 298.15 K (vibrations below 60 cm^-1 counted as 60): 550.1 J/(mol K)
Rotational constants (GHz): 0.728, 0.424, 0.331

**CO[C@H]1[C@H](CN)CC[C@@](O)(C(N)=O)[C@H]1CO, C10H20N2O4**

Harmonic vibrations (cm^-1): 43, 70, 79, 96, 119, 121, 145, 151, 178, 184, 213, 234, 238, 260, 289, 293, 336, 344, 375, 394, 413, 447, 459, 469, 518, 547, 557, 588, 641, 679, 705, 730, 783, 832, 851, 904, 913, 934, 947, 998, 1021, 1035, 1060, 1064, 1099, 1101, 1119, 1123, 1145, 1151, 1160, 1174, 1191, 1205, 1213, 1225, 1235, 1267, 1290, 1316, 1337, 1342, 1359, 1371, 1384, 1388, 1402, 1408, 1419, 1426, 1426, 1462, 1482, 1487, 1499, 1503, 1510, 1513, 1521, 1647, 1666, 1741, 2971, 3014, 3024, 3027, 3032, 3040, 3052, 3054, 3073, 3082, 3086, 3108, 3124, 3139, 3496, 3510, 3592, 3641, 3697, 3841
Zero-point energy: 197.5 kcal/mol
Entropy at 298.15 K (vibrations below 60 cm^-1 counted as 60): 547.5 J/(mol K)
Rotational constants (GHz): 0.734, 0.404, 0.377

**CO[C@H]1[C@H](CN)CC[C@@](O)(C(N)=O)[C@@H]1CO, C10H20N2O4**

Harmonic vibrations (cm^-1): 58, 67, 74, 92, 106, 119, 150, 188, 202, 207, 221, 254, 264, 280, 300, 319, 323, 342, 359, 370, 422, 438, 453, 495, 524, 581, 600, 621, 654, 676, 711, 757, 781, 828, 851, 884, 895, 944, 958, 969, 986, 1011, 1038, 1061, 1073, 1095, 1112, 1115, 1132, 1140, 1158, 1174, 1183, 1188, 1222, 1236, 1254, 1275, 1303, 1322, 1339, 1342, 1364, 1380, 1390, 1395, 1399, 1408, 1418, 1427, 1435, 1455, 1482, 1487, 1499, 1503, 1506, 1511, 1521, 1593, 1662, 1753, 2982, 3009, 3017, 3033, 3046, 3059, 3067, 3074, 3082, 3088, 3091, 3100, 3116, 3134, 3518, 3599, 3602, 3661, 3744, 3819
Zero-point energy: 198.0 kcal/mol
Entropy at 298.15 K (vibrations below 60 cm^-1 counted as 60): 542.9 J/(mol K)
Rotational constants (GHz): 0.782, 0.409, 0.352

**CC[C@H]1NC(=O)[C@@H]1c1ccc(OC)cc1, C12H15NO2**

Harmonic vibrations (cm^-1): 26, 57, 65, 91, 108, 120, 181, 191, 236, 257, 264, 306, 354, 360, 380, 415, 423, 476, 522, 542, 563, 644, 663, 719, 740, 786, 809, 832, 836, 883, 904, 945, 964, 984, 996, 1012, 1034, 1082, 1085, 1112, 1130, 1140, 1183, 1195, 1196, 1205, 1213, 1231, 1265, 1286, 1301, 1329, 1332, 1342, 1343, 1398, 1417, 1422, 1448, 1480, 1496, 1506, 1509, 1515, 1518, 1557, 1625, 1664, 1842, 3022, 3032, 3035, 3048, 3053, 3075, 3090, 3108, 3123, 3157, 3178, 3194, 3205, 3221, 3621
Zero-point energy: 157.6 kcal/mol
Entropy at 298.15 K (vibrations below 60 cm^-1 counted as 60): 502.2 J/(mol K)
Rotational constants (GHz): 1.151, 0.323, 0.262

**CC(=O)N[C@H]1C=C(S(C)(=O)=O)C1, C7H11NO3S**

Harmonic vibrations (cm^-1): 35, 40, 49, 70, 125, 136, 147, 193, 236, 279, 312, 360, 391, 400, 421, 470, 498, 528, 571, 637, 680, 769, 793, 869, 920, 925, 971, 978, 986, 1000, 1041, 1060, 1099, 1141, 1166, 1186, 1205, 1225, 1275, 1295, 1353, 1375, 1382, 1407, 1456, 1460, 1472, 1479, 1496, 1552, 1642, 1748, 3059, 3060, 3082, 3091, 3139, 3150, 3156, 3166, 3176, 3229, 3665
Zero-point energy: 113.3 kcal/mol
Entropy at 298.15 K (vibrations below 60 cm^-1 counted as 60): 481.1 J/(mol K)
Rotational constants (GHz): 1.948, 0.435, 0.408